# Geometry, calculated (isolated molecules, Å, at the energy minimum)

34
C13H17NO3
C -1.7182 2.0251 -0.1979
H 0.5386 -1.6764 2.9893
O 0.9588 0.9420 -0.9449
H -1.7379 1.2254 -2.2283
H 1.3736 -0.8239 1.7103
H 0.7419 1.8093 1.3558
O 0.7709 -1.3020 -1.1154
H -0.7961 0.3073 3.5291
C -0.6688 -1.3221 1.2352
H -0.8914 2.6158 -0.5857
H 4.6881 -1.0943 -3.4367
C 0.4139 -0.9011 2.2325
H -0.5049 2.4549 2.4110
H -2.9049 -0.7048 -0.1956
C -2.0459 -0.3604 -0.7743
O 3.0578 -2.3407 -3.4278
H -0.4173 -2.2708 0.7641
H 0.9083 0.7167 3.5741
C 3.0213 -0.6102 -2.0374
C 0.3847 -0.0675 -0.6499
H -1.6195 -1.4541 1.7590
N 1.8458 -2.4231 -2.7574
H -2.1168 0.8148 1.5062
C 3.7282 -1.2670 -2.9846
C -2.2751 1.0754 -1.2926
H -2.4765 2.7138 0.1718
H -3.3283 1.2550 -1.4978
C -0.8636 -0.2182 0.1993
C 0.0938 0.4355 2.9055
C 1.8425 -1.3988 -1.9464
C -1.2352 1.0891 0.9121
C -0.1728 1.5534 1.8927
H 3.2720 0.2853 -1.5065
H -1.8669 -1.0833 -1.5686
SMILES: O=C(Oc1ccon1)[C@@]12CCCC[C@H]1CCC2

12
C4H4FNO2
C -0.7966 0.5355 -1.4380
C 0.6684 -0.3936 1.6580
O -1.7437 1.4922 -1.0407
N -0.2495 0.3554 0.9714
C -0.0468 0.0164 -0.2609
H 2.1905 -1.8689 0.9289
C 1.3946 -1.1605 0.8222
H -0.0915 0.9788 -2.1443
H -1.7191 1.5444 -0.0791
O 0.9250 -0.8918 -0.4439
H -1.2876 -0.3014 -1.9412
F 0.7562 -0.3066 2.9676
SMILES: OCc1nc(F)co1

33
C12H11N5O4S
H 1.3743 -2.3235 2.5292
C -0.6173 -0.7552 -1.1944
C 2.2299 0.5943 1.9886
N 2.0013 1.7913 1.4041
O -2.5659 0.6728 0.6484
H -1.2984 -3.9291 1.1767
H -0.4780 2.4510 -2.2971
C -0.7581 0.6381 -1.2088
C 0.2419 0.7373 -3.3938
H 0.8087 -1.1482 -4.2438
H -2.8507 -4.1618 0.3262
H 0.5771 1.3172 -4.2411
N 2.9897 2.6800 1.0704
H 0.0242 -2.4647 -2.3051
C 1.0539 3.5187 0.5094
S -1.5301 1.4987 0.1301
C -2.1695 -3.4363 0.7533
H 0.3784 4.2498 0.1093
C 2.0375 -0.4684 2.5317
H -0.2141 0.6481 1.7087
C -0.0669 -1.3881 -2.3036
N 2.4090 3.6991 0.5335
N 1.9593 -1.6996 3.0638
O -1.7678 2.8335 -0.2977
C 0.3713 -0.6441 -3.3944
H 1.7408 -1.7201 4.0467
C -0.9720 -1.5912 -0.0081
O -0.5325 -1.4195 1.1071
H -2.6625 -2.8423 1.5173
C 0.7813 2.3002 1.0664
C -0.3352 1.3810 -2.3040
O -1.7790 -2.5916 -0.3406
N -0.3805 1.5724 1.3117
SMILES: COC(=O)c1ccccc1S(=O)(=O)Nc1cnnn1C#CN

20
C7H9NO3
H 2.3400 -0.4459 -2.6100
C -2.5674 -2.4002 -0.2504
H -1.9708 -3.1715 0.2330
C 2.1371 -0.6124 -1.5587
H 2.2380 2.3624 3.0319
O 0.8811 1.4437 -1.6421
O 2.1243 1.8098 2.2557
C 1.3546 0.5391 -1.0157
O 1.2475 0.4337 0.3421
H -1.5987 1.8515 1.3463
H -2.5705 -2.5914 -1.3218
C -2.0287 -1.0743 0.0378
C -1.5984 0.0250 0.2818
H -3.5896 -2.4853 0.1126
C -1.0475 1.3529 0.5518
H -1.1175 1.9637 -0.3475
N 0.7606 1.9583 1.9990
C 0.3884 1.2908 0.9845
H 1.5543 -1.5228 -1.4299
H 3.0628 -0.7270 -1.0005
SMILES: CC#CC/C(=N/O)OC(C)=O